Calculated bonds broken and formed (gas phase, 298.15 K, bond dissociation enthalpies in kJ/mol, from a machine-learned potential, ±2 kJ/mol)

C#CCC(O)(Cl)OC + O (water) → COO (methyl hydroperoxide) + C#CCC(O)Cl: ΔH 293.1 kJ/mol
  broken: O-C in C#CCC(O)(Cl)OC 385.4, O-H in O (water) 496.4
  formed: O-O in COO (methyl hydroperoxide) 184.3, C-H in C#CCC(O)Cl 404.4